## Reaction thermochemistry (computed, gas phase, 298.15 K, ±3 kJ/mol)

| reaction | type | heat of reaction (kJ/mol) |
| --- | --- | --- |
| COC(C)(C)CNC(C)=O + O ⇌ CC(=O)O + COC(C)(C)CN | hydrolysis of the C(=O)-N bond | 30.3 |
| COC(C)(C)CNC(C)=O + ClCl ⇌ COC(C)(C)CNC(=O)CCl + Cl | chlorination of a saturated carbon | -113.6 |
| COC(C)(C)CNC(C)=O + C ⇌ CC + COC(C)CNC(C)=O | exchange of groups with methane | 23.7 |
| COC(C)(C)CNC(C)=O + C ⇌ CNC(C)=O + COC(C)(C)C | exchange of groups with methane | 27.1 |